Reaction enthalpies from bond strengths (computed, gas phase, 298.15 K, bond dissociation enthalpies in kJ/mol, from a machine-learned potential, ±3 kJ/mol):

NCCC(=O)Nc1cccc(C(N)=O)c1 + CCl -> C + NCCC(=O)Nc1cccc(C(N)=O)c1Cl
Broken: H-C in NCCC(=O)Nc1cccc(C(N)=O)c1 459.2, C-Cl in CCl 349.7
Formed: H-C in C 438.0, C-Cl in NCCC(=O)Nc1cccc(C(N)=O)c1Cl 376.1
ΔH = 808.9 - 814.1 = -5.2 kJ/mol